Reaction energies (computed, gas phase, 298.15 K, machine-learned potential, ±4 kJ/mol)

| reaction | ΔH (kJ/mol) |
| --- | --- |
| NC(O)(O)CCc1ccccc1 + ClCl -> NC(O)(O)C(Cl)Cc1ccccc1 + Cl | -125 |
| NC(O)(O)CCc1ccccc1 + ClCl -> NC(O)(O)CCc1ccccc1Cl + Cl | -124 |
| NC(O)(O)CCc1ccccc1 + O[N+](=O)[O-] -> NC(O)(O)CCc1ccc([N+](=O)[O-])cc1 + O | -128 |
| NC(O)(O)CCc1ccccc1 + ClCl -> NC(O)(O)CC(Cl)c1ccccc1 + Cl | -124 |
| C#Cc1ccc2ccc(Br)cc2n1 + ClCl -> C#Cc1ccc2c(Cl)cc(Br)cc2n1 + Cl | -119 |
| C#Cc1ccc2ccc(Br)cc2n1 + C -> C#C + Cc1ccc2ccc(Br)cc2n1 | 17 |
| C#Cc1ccc2ccc(Br)cc2n1 + O[N+](=O)[O-] -> C#Cc1cc([N+](=O)[O-])c2ccc(Br)cc2n1 + O | -101 |
| C#Cc1ccc2ccc(Br)cc2n1 + [H][H] -> C=Cc1ccc2ccc(Br)cc2n1 | -185 |
| CC(=O)NC1CC(C(C)(C)C)CCC1=O + CO -> COC1(O)CCC(C(C)(C)C)CC1NC(C)=O | -46 |
| CC(=O)NC1CC(C(C)(C)C)CCC1=O + C -> CC + CC(C)(C)C1CCC(=O)C(NC=O)C1 | 37 |
| CC(=O)NC1CC(C(C)(C)C)CCC1=O + ClCl -> CC(=O)NC1C(=O)CCC(C(C)(C)C)C1Cl + Cl | -124 |
| CC(=O)NC1CC(C(C)(C)C)CCC1=O + CN -> CN=C1CCC(C(C)(C)C)CC1NC(C)=O + O | -6 |
| c1nc2c(n1CC13CCCCSC1CNCC3)CCOC2 + ClCl -> ClC1Cc2c(ncn2CC23CCCCSC2CNCC3)CO1 + Cl | -138 |
| c1nc2c(n1CC13CCCCSC1CNCC3)CCOC2 + O[N+](=O)[O-] -> O=[N+]([O-])c1nc2c(n1CC13CCCCSC1CNCC3)CCOC2 + O | -100 |
| c1nc2c(n1CC13CCCCSC1CNCC3)CCOC2 + ClCl -> Clc1nc2c(n1CC13CCCCSC1CNCC3)CCOC2 + Cl | -111 |
| c1nc2c(n1CC13CCCCSC1CNCC3)CCOC2 + ClCl -> ClC1CCSC2CNCCC2(Cn2cnc3c2CCOC3)C1 + Cl | -130 |